# Computed conformers (isolated molecules, atoms numbered as in the SMILES, hydrogens last, ±0.4 kJ/mol)

## CS[C@H]1[C@@H]([C@H](C(=O)O)c2nnns2)CN[C@@](Cl)(C(F)(F)F)N1C#N

conformer,shape,ΔE (kJ/mol)
1,C1-S2-C3-C4 178°; C3-C4-C5-C6 -56°; C4-C5-C6-O7 -24°; C5-C6-O8-H31 178°; C4-C5-C9-N10 -106°,0.00
2,C1-S2-C3-C4 168°; C3-C4-C5-C6 -57°; C4-C5-C6-O7 115°; C5-C6-O8-H31 179°; C4-C5-C9-N10 -98°,1.95
3,C1-S2-C3-C4 74°; C3-C4-C5-C6 -82°; C4-C5-C6-O7 -42°; C5-C6-O8-H31 177°; C4-C5-C9-N10 -92°; hydrogen bond N15-H···N10 2.28 Å,3.39
4,C1-S2-C3-C4 130°; C3-C4-C5-C6 -55°; C4-C5-C6-O7 118°; C5-C6-O8-H31 180°; C4-C5-C9-N10 14°,4.74

## OCCc1ncccc1B(O)O

conformer,shape,ΔE (kJ/mol)
1,H13-O1-C2-C3 85°; O1-C2-C3-C4 -61°; C2-C3-C4-N5 -80°; C8-C9-B10-O11 -35°; C9-B10-O11-H21 176°; hydrogen bond O12-H···O1 1.83 Å,0.00
2,H13-O1-C2-C3 -60°; O1-C2-C3-C4 179°; C2-C3-C4-N5 102°; C8-C9-B10-O11 -28°; C9-B10-O11-H21 -6°,29.43
3,H13-O1-C2-C3 -70°; O1-C2-C3-C4 60°; C2-C3-C4-N5 10°; C8-C9-B10-O11 -38°; C9-B10-O11-H21 -7°; hydrogen bond O1-H···N5 2.18 Å,30.20
4,H13-O1-C2-C3 63°; O1-C2-C3-C4 -179°; C2-C3-C4-N5 91°; C8-C9-B10-O11 5°; C9-B10-O11-H21 -179°,35.54

## O=C(/C=C\CO)CBr

conformer,shape,ΔE (kJ/mol)
1,O1-C2-C3-C4 14°; C3-C4-C5-O6 -67°; C4-C5-O6-H13 72°; O1-C2-C7-Br8 112°; hydrogen bond O6-H···O1 1.97 Å,0.00
2,O1-C2-C3-C4 0°; C3-C4-C5-O6 180°; C4-C5-O6-H13 -179°; O1-C2-C7-Br8 -117°,2.11